## Electron affinities of radicals, calculated (isolated molecules, 298.15 K, from a machine-learned potential, ±2 kJ/mol)

| radical | anion | electron affinity (kJ/mol) |
| --- | --- | --- |
| COc1cc(C[NH])ccn1 | COc1cc(C[NH-])ccn1 | 117 |
| COc1cc(C[O])ccn1 | COc1cc(C[O-])ccn1 | 227 |
| COc1cc([O])ccn1 | COc1cc([O-])ccn1 | 288 |
| [CH2]S(=O)(=O)c1ccnc(OC)c1 | [CH2-]S(=O)(=O)c1ccnc(OC)c1 | 254 |
| COc1cc([S])ccn1 | COc1cc([S-])ccn1 | 272 |